## Isomers, computed (gas phase, 298.15 K)

### C10H20NO2P (±0.01 eV)

| isomer | ΔH relative to the lowest isomer listed (eV) |
| --- | --- |
| COC(=O)[C@@H]1CCC[C@H](P(C)C)CN1 | 0.013 |
| COC(=O)[C@@H]1CCC[C@@H](P(C)C)CN1 | 0.000 |

### C7H13BN2O4 (±0.03 eV)

| isomer | ΔH relative to the lowest isomer listed (eV) |
| --- | --- |
| CCOC[C@@H](C)c1nonc1B(O)O | 2.610 |
| O=C/C(=N/O)[C@@H]1CC[C@@H](B(O)O)CN1 | 2.368 |
| CCOc1c(CB(O)O)n[nH]c1OC | 1.753 |
| CC(=O)N1CC[C@@](/C=N/O)(B(O)O)C1 | 1.472 |
| N[C@@H]1CN(B(O)O)[C@H]2OCC[C@@]12C=O | 0.000 |

### C10H18S (±0.009 eV)

| isomer | ΔH relative to the lowest isomer listed (eV) |
| --- | --- |
| C=C[C@@H]1CC[C@@H](S)[C@@H](CC)C1 | 0.086 |
| C=C[C@@H]1CC[C@H](S)[C@@H](CC)C1 | 0.085 |
| C=C[C@@H]1CC[C@H](S)[C@H](CC)C1 | 0.013 |
| C=C[C@@H]1CC[C@@H](S)[C@H](CC)C1 | 0.000 |

### C11H12F2S (±0.01 eV)

| isomer | ΔH relative to the lowest isomer listed (eV) |
| --- | --- |
| FC(F)[C@@H]1C=CCC[C@@H]1c1cccs1 | 0.053 |
| FC(F)[C@@H]1C=CCC[C@H]1c1cccs1 | 0.000 |